## Calculated conformers (gas phase, atoms numbered as in the SMILES, hydrogens last, ±0.1 kcal/mol)

### C[Si](C)(C)c1ccc(S(N)(=O)=O)cc1

conformer: shape | ΔE (kcal/mol)
1: C1-Si2-C5-C6 178°; C7-C8-S9-N10 -88°; C8-S9-N10-H26 66° | 0.00
2: C1-Si2-C5-C6 1°; C7-C8-S9-N10 -90°; C8-S9-N10-H26 -116° | 0.05

### CC(=O)CCC(=O)N(C)CBr

1: C1-C2-C4-C5 -150°; C2-C4-C5-C6 67°; C4-C5-C6-O7 3°; C5-C6-N8-C9 -172°; C6-N8-C10-Br11 -84° | 0.00
2: C1-C2-C4-C5 151°; C2-C4-C5-C6 -66°; C4-C5-C6-O7 -4°; C5-C6-N8-C9 12°; C6-N8-C10-Br11 -91° | 0.70
3: C1-C2-C4-C5 145°; C2-C4-C5-C6 -67°; C4-C5-C6-O7 -3°; C5-C6-N8-C9 -14°; C6-N8-C10-Br11 89° | 1.15
4: C1-C2-C4-C5 -178°; C2-C4-C5-C6 -177°; C4-C5-C6-O7 0°; C5-C6-N8-C9 172°; C6-N8-C10-Br11 84° | 1.40

### CC(C)(C)CCS

1: C1-C2-C5-C6 61°; C2-C5-C6-S7 179°; C5-C6-S7-H21 61° | 0.00
2: C1-C2-C5-C6 -180°; C2-C5-C6-S7 180°; C5-C6-S7-H21 179° | 0.51
3: C1-C2-C5-C6 -175°; C2-C5-C6-S7 97°; C5-C6-S7-H21 -67° | 2.06
4: C1-C2-C5-C6 177°; C2-C5-C6-S7 -87°; C5-C6-S7-H21 -165° | 2.35

### COC[C@](O)([SiH3])C#N

1: C1-O2-C3-C4 180°; O2-C3-C4-O5 -54°; C3-C4-O5-H14 46°; hydrogen bond O5-H···O2 2.21 Å | 0.00
2: C1-O2-C3-C4 -175°; O2-C3-C4-O5 64°; C3-C4-O5-H14 -51° | 0.73
3: C1-O2-C3-C4 178°; O2-C3-C4-O5 167°; C3-C4-O5-H14 179° | 1.75
4: C1-O2-C3-C4 -82°; O2-C3-C4-O5 83°; C3-C4-O5-H14 175° | 2.23
5: C1-O2-C3-C4 -178°; O2-C3-C4-O5 80°; C3-C4-O5-H14 -179° | 2.31

### CO[C@](O)(/C=N/O)c1ncns1

1: C1-O2-C3-O4 -61°; O2-C3-O4-H16 -99°; O2-C3-C5-N6 119°; C5-N6-O7-H18 -179°; O2-C3-C8-N9 54°; hydrogen bond O4-H···N6 2.07 Å | 0.00
2: C1-O2-C3-O4 56°; O2-C3-O4-H16 -125°; O2-C3-C5-N6 124°; C5-N6-O7-H18 -178°; O2-C3-C8-N9 163°; hydrogen bond O4-H···N6 2.02 Å | 1.29
3: C1-O2-C3-O4 -54°; O2-C3-O4-H16 129°; O2-C3-C5-N6 -119°; C5-N6-O7-H18 180°; O2-C3-C8-N9 -131°; hydrogen bond O4-H···N9 2.05 Å | 1.29
4: C1-O2-C3-O4 62°; O2-C3-O4-H16 84°; O2-C3-C5-N6 -78°; C5-N6-O7-H18 179°; O2-C3-C8-N9 -96°; hydrogen bond O4-H···N9 2.11 Å | 1.93
5: C1-O2-C3-O4 60°; O2-C3-O4-H16 113°; O2-C3-C5-N6 -97°; C5-N6-O7-H18 179°; O2-C3-C8-N9 -132°; hydrogen bond O4-H···N9 2.08 Å | 2.74

### O=C1N[C@H]([C@@H]2CO2)[C@H]1S

1: N3-C4-C5-C6 154°; C4-C8-S9-H16 144° | 0.00
2: N3-C4-C5-C6 154°; C4-C8-S9-H16 62° | 0.09
3: N3-C4-C5-C6 20°; C4-C8-S9-H16 147° | 0.61
4: N3-C4-C5-C6 154°; C4-C8-S9-H16 -82° | 0.97